## Conformers of C=Cc1ccc(CC(=O)O)o1, computed (gas phase, atoms numbered as in the SMILES, hydrogens last, from a machine-learned potential, ±0.4 kJ/mol)

conformer: shape | relative energy (kJ/mol)
- 1: C1-C2-C3-C4 -179°; C5-C6-C7-C8 107°; C6-C7-C8-O9 -11°; C7-C8-O10-H19 179° | 0.0
- 2: C1-C2-C3-C4 -180°; C5-C6-C7-C8 -2°; C6-C7-C8-O9 -3°; C7-C8-O10-H19 179° | 0.0
- 3: C1-C2-C3-C4 -5°; C5-C6-C7-C8 -6°; C6-C7-C8-O9 5°; C7-C8-O10-H19 -179° | 5.8
- 4: C1-C2-C3-C4 3°; C5-C6-C7-C8 118°; C6-C7-C8-O9 133°; C7-C8-O10-H19 -179° | 6.4
- 5: C1-C2-C3-C4 -178°; C5-C6-C7-C8 -109°; C6-C7-C8-O9 141°; C7-C8-O10-H19 5° | 8.3